Computed positions (Å), molecules relaxed and distorted. Atoms in the order of the SMILES, hydrogens last

CC(=[N+]=[N-])S(C)(=O)=O

Relaxed:
atom  x (Å)   y (Å)   z (Å)
C1    -1.685  -0.806  0.022
C2    -0.689  0.186   -0.498
N3    -0.678  0.537   -1.755
N4    -0.683  0.855   -2.840
S5    0.529   0.940   0.481
C6    1.816   -0.265  0.617
O7    -0.030  1.101   1.788
O8    1.051   2.050   -0.256
H9    -1.303  -1.829  0.006
H10   -1.934  -0.540  1.045
H11   -2.597  -0.772  -0.572
H12   2.570   0.164   1.274
H13   1.405   -1.169  1.058
H14   2.229   -0.453  -0.369

0.441 eV higher:
atom  x (Å)   y (Å)   z (Å)
C1    -1.677  -0.873  0.051
C2    -0.695  0.201   -0.531
N3    -0.670  0.553   -1.770
N4    -0.587  0.854   -2.841
S5    0.521   0.908   0.498
C6    1.835   -0.228  0.659
O7    -0.060  1.045   1.807
O8    1.040   2.028   -0.295
H9    -1.304  -1.884  -0.035
H10   -1.950  -0.503  1.030
H11   -2.540  -0.835  -0.557
H12   2.542   0.117   1.310
H13   1.431   -1.197  1.045
H14   2.140   -0.426  -0.398

Nc1ccc(C(=O)/C=C/[C@@H](O)[SiH3])cc1

Relaxed:
atom  x (Å)   y (Å)   z (Å)
N1    1.162   3.128   -4.018
C2    0.609   2.414   -2.966
C3    1.356   1.443   -2.294
C4    0.780   0.691   -1.282
C5    -0.549  0.892   -0.905
C6    -1.209  0.145   0.195
O7    -2.295  0.501   0.625
C8    -0.523  -1.046  0.760
C9    -0.984  -1.618  1.878
C10   -0.379  -2.806  2.534
O11   0.559   -3.502  1.719
Si12  0.580   -2.281  4.086
C13   -1.289  1.871   -1.577
C14   -0.727  2.615   -2.595
H15   2.165   3.192   -4.017
H16   0.721   4.009   -4.219
H17   2.389   1.280   -2.570
H18   1.391   -0.041  -0.775
H19   0.351   -1.447  0.268
H20   -1.852  -1.176  2.357
H21   -1.187  -3.477  2.855
H22   0.116   -3.750  0.904
H23   -0.332  -1.528  4.969
H24   1.074   -3.479  4.789
H25   1.703   -1.424  3.670
H26   -2.315  2.033   -1.278
H27   -1.315  3.361   -3.113

2.499 eV higher:
atom  x (Å)   y (Å)   z (Å)
N1    1.133   3.132   -4.007
C2    0.657   2.462   -2.963
C3    1.307   1.384   -2.351
C4    0.789   0.707   -1.252
C5    -0.544  0.905   -0.866
C6    -1.249  0.160   0.158
O7    -2.306  0.514   0.568
C8    -0.498  -1.082  0.746
C9    -0.960  -1.587  1.871
C10   -0.323  -2.728  2.551
O11   0.506   -3.521  1.701
Si12  0.647   -2.308  4.052
C13   -1.204  1.874   -1.581
C14   -0.691  2.497   -2.521
H15   2.136   3.194   -4.052
H16   0.761   3.931   -4.319
H17   2.385   1.390   -2.551
H18   1.459   -0.011  -0.855
H19   0.390   -1.377  0.317
H20   -1.815  -1.195  2.382
H21   -1.222  -3.484  2.882
H22   0.140   -3.716  0.914
H23   -0.348  -1.490  4.929
H24   1.095   -3.500  4.867
H25   1.719   -1.395  3.681
H26   -2.338  2.056   -1.306
H27   -1.391  3.328   -3.149